Computed reaction thermochemistry (gas phase, 298.15 K, from a machine-learned potential, ±2 kJ/mol):

reaction: type, heat of reaction (kJ/mol), ΔG (kJ/mol)
- COP(C)(=O)OCO + chlorine (ClCl) ⇌ COP(=O)(CCl)OCO + hydrogen chloride (Cl): chlorination of a saturated carbon, -85, -85
- COCSCNC(C)=O + chlorine (ClCl) ⇌ COCSCNC(=O)CCl + hydrogen chloride (Cl): chlorination of a saturated carbon, -114, -108
- C1CC2CNC2CS1 + chlorine (ClCl) ⇌ ClC12CCSCC1NC2 + hydrogen chloride (Cl): chlorination of a saturated carbon, -141, -136
- CC1SNCC1C#N + water (O) ⇌ CC1SNCC1C(N)=O: addition of water to the C≡N bond, -71, -27
- CS(=O)CC(N)C#N + chlorine (ClCl) ⇌ CS(=O)C(Cl)C(N)C#N + hydrogen chloride (Cl): chlorination of a saturated carbon, -115, -113
- Cc1cc(N)[nH]n1 + chlorine (ClCl) ⇌ Nc1cc(CCl)n[nH]1 + hydrogen chloride (Cl): chlorination of a saturated carbon, -113, -111
- BrC1CCO1 ⇌ C1=COC1 + hydrogen bromide (Br): loss of hydrogen bromide, 98, 54
- CCC1C=CCCC1 + chlorine (ClCl) ⇌ CC(Cl)C1C=CCCC1 + hydrogen chloride (Cl): chlorination of a saturated carbon, -132, -128
- NC(CO)C[N+](=O)[O-] + methane (C) ⇌ CC[N+](=O)[O-] + ethanolamine (NCCO): exchange of groups with methane, 21, 11
- fluorocyclopentane (FC1CCCC1) + chlorine (ClCl) ⇌ FC1CCC(Cl)C1 + hydrogen chloride (Cl): chlorination of a saturated carbon, -132, -128
- C#CCC1COCO1 + methane (C) ⇌ propyne (C#CC) + CC1COCO1: exchange of groups with methane, 9, 3
- C=NC(=O)CN + methane (C) ⇌ C=NC=O + ethylamine (CCN): exchange of groups with methane, 49, 40